# Proton affinities, calculated (gas phase, 298.15 K, from a machine-learned potential, ±0.018 eV)

## O=C=CCS

{"ion_formed": "O=C=CC[SH2+]", "atom": "S", "proton_affinity_ev": 8.127}
{"ion_formed": "[OH+]=C=CCS", "atom": "O", "proton_affinity_ev": 6.963}

## O=C=CC[SiH3]

{"ion_formed": "[OH+]=C=CC[SiH3]", "atom": "O", "proton_affinity_ev": 7.171}

## C#CCC(=N)Br

{"ion_formed": "C#CCC(=[NH2+])Br", "atom": "N", "proton_affinity_ev": 9.157}

## C#CCC(=N)CC

{"ion_formed": "C#CCC(=[NH2+])CC", "atom": "N", "proton_affinity_ev": 9.833}